Bonds broken and formed, calculated (isolated molecules, 298.15 K, bond dissociation enthalpies in kcal/mol, from a machine-learned potential, ±0.6 kcal/mol)

COC(=O)c1cccc(S(=O)(=O)NCF)c1 + C → CCNS(=O)(=O)c1cccc(C(=O)OC)c1 + F
Broken: C-F in COC(=O)c1cccc(S(=O)(=O)NCF)c1 111.7, C-H in C 104.7
Formed: C-C in CCNS(=O)(=O)c1cccc(C(=O)OC)c1 85.8, F-H in F 136.3
ΔH = 216.4 - 222.1 = -5.7 kcal/mol